Enthalpies of isomers, calculated (gas phase, 298.15 K):

C11H10F3NO3 (±1.2 kJ/mol)

isomer	enthalpy above the lowest of these (kJ/mol)
COc1ccc([C@@H]2C(=O)N[C@@H]2OC(F)(F)F)cc1	4.5
COc1ccc([C@@H]2C(=O)N[C@H]2OC(F)(F)F)cc1	0.0

C10H9NOS (±2 kJ/mol)

isomer	enthalpy above the lowest of these (kJ/mol)
CC#C[C@@](O)(C#N)Cc1cccs1	149.9
C#CC[C@@](O)(C#N)Cc1cccs1	141.8
COCC(=S)c1ccc(C#N)cc1	49.1
N#Cc1ccc(C(=S)CCO)cc1	2.3
N#CCCC(=O)/C=C/c1cccs1	0.0

C11H16N4O5S2 (±1.3 kJ/mol)

isomer	enthalpy above the lowest of these (kJ/mol)
NNc1nsnc1S(=O)(=O)CC(=O)O[C@@]12CCC[C@H]1OCC2	58.8
NNc1nsnc1S(=O)(=O)CC(=O)O[C@@]12CCC[C@@H]1OCC2	0.0

C5H7N (±0.7 kJ/mol)

isomer	enthalpy above the lowest of these (kJ/mol)
C#CC/N=C\C	11.7
C#CC/N=C/C	0.0